# Calculated electron affinities of radicals (isolated molecules, 298.15 K, ±0.6 kcal/mol)

| radical | anion | electron affinity (kcal/mol) |
| --- | --- | --- |
| O=C([CH]Br)c1cccc(-c2ccccc2)c1 | O=C([CH-]Br)c1cccc(-c2ccccc2)c1 | 56.3 |